## Calculated enthalpies of isomers (isolated molecules, 298.15 K)

### C7H12O4 (±0.009 eV)

isomer	enthalpy above the lowest of these (eV)
CO[C@H]1C(=O)OC[C@@H]1CCO	0.000
CO[C@H]1C(=O)OC[C@H]1CCO	0.081

### C7H13BrF2 (±0.02 eV)

isomer	enthalpy above the lowest of these (eV)
CC(C)CC[C@H](Br)C(F)F	0.025
CC(C)(C)C[C@H](Br)C(F)F	0.000

### C8H7NO2 (±0.009 eV)

isomer	enthalpy above the lowest of these (eV)
CC#C[C@H]1C(=O)OC[C@@H]1C#N	0.000
CC#C[C@H]1C(=O)OC[C@H]1C#N	0.011

### C16H24N2O2S3 (±0.014 eV)

isomer	enthalpy above the lowest of these (eV)
C=C[C@H]1C[C@H]2S[C@@H](C(=O)N[C@@]34CCCCO[C@H]3CS4)SC[C@@H]2N1	0.000
C=C[C@H]1C[C@H]2S[C@H](C(=O)N[C@@]34CCCCO[C@H]3CS4)SC[C@@H]2N1	0.025
C=C[C@H]1C[C@H]2S[C@@H](C(=O)N[C@]34CCCCO[C@@H]3CS4)SC[C@@H]2N1	0.008
C=C[C@H]1C[C@H]2S[C@H](C(=O)N[C@@]34CCCCO[C@@H]3CS4)SC[C@@H]2N1	0.052

### C12H22N2O3S3 (±0.04 eV)

isomer	enthalpy above the lowest of these (eV)
CC(=O)C[C@H]1CC[C@H]2SS[C@@H](N(C)C)[C@@]2(S(N)(=O)=O)C1	0.000
CSC[C@H](C[C@H]1SC[C@@H]2NC[C@@H](C(C)=O)[C@H]12)S(N)(=O)=O	0.032
C=C[C@H]1[C@@H](CO)SCN[C@H]1S(=O)(=O)NC1CCSCC1	1.102

### C7H10ClF (±0.008 eV)

isomer	enthalpy above the lowest of these (eV)
C=C[C@H](F)C[C@@H](Cl)C=C	0.000
C=C[C@H](Cl)C[C@H](F)C=C	0.016

### C14H19N3 (±0.012 eV)

isomer	enthalpy above the lowest of these (eV)
C(=N\[C@H]1CCCCC[C@H]2C[C@@H]21)/c1ccncn1	0.000
C(=N/[C@H]1CCCCC[C@@H]2C[C@H]21)/c1ccncn1	0.284
C(=N/[C@H]1CCCCC[C@@H]2C[C@@H]21)/c1ccncn1	0.048
C(=N/[C@H]1CCCCC[C@H]2C[C@H]21)/c1ccncn1	0.111

### C8H20B2N2O4S (±0.012 eV)

isomer	enthalpy above the lowest of these (eV)
CN(C)[C@H](N)C[C@]1(B(O)O)CC[C@H](B(O)O)S1	0.308
CN(C)[C@H](N)C[C@@]1(B(O)O)CC[C@@H](B(O)O)S1	0.000
CN(C)[C@H](N)C[C@@]1(B(O)O)CC[C@H](B(O)O)S1	0.119
CN(C)[C@H](N)C[C@]1(B(O)O)CC[C@@H](B(O)O)S1	0.091